Calculated positions (Å), displacements from the relaxed shape (Å), forces (meV/Å, ±9) and work on the way back, half of force times distance (meV), distorted molecules. Atoms in the order of the SMILES, hydrogens last

## CC#C[C@@H](O)[C@@H](O)CC(=O)OC

{"atoms": ["C", "C", "C", "C", "O", "C", "O", "C", "C", "O", "O", "C", "H", "H", "H", "H", "H", "H", "H", "H", "H", "H", "H", "H"],
 "positions": [[3.364, -1.888, 0.792], [2.26, -0.99, 1.246], [1.456, -0.358, 1.566], [0.269, 0.764, 1.804], [0.411, 1.932, 1.408], [-1.065, 0.013, 1.43], [-2.176, 1.131, 1.531], [-1.222, -0.607, -0.005], [-1.101, 0.362, -1.198], [-0.241, 1.21, -1.245], [-1.803, -0.205, -2.185], [-1.602, 0.742, -3.347], [3.02, -2.741, 0.653], [3.946, -2.053, 1.771], [4.072, -1.436, 0.156], [0.281, 0.833, 2.791], [0.438, 1.898, 0.198], [-1.475, -0.658, 2.103], [-1.621, 1.884, 1.434], [-0.386, -1.312, -0.035], [-2.049, -1.145, -0.194], [-0.539, 0.686, -3.766], [-2.348, 0.206, -4.168], [-1.964, 1.67, -3.345]],
 "displacements": [[-0.024, -0.029, -0.122], [-0.014, -0.017, 0.009], [0.088, -0.133, 0.056], [0.015, 0.088, -0.018], [-0.012, -0.043, 0.119], [0.04, -0.059, 0.025], [-0.078, 0.063, 0.014], [-0.054, 0.0, -0.043], [-0.092, 0.067, -0.046], [0.026, -0.041, -0.012], [-0.033, -0.101, -0.014], [0.038, 0.06, 0.018], [-0.009, 0.082, 0.093], [-0.064, -0.025, -0.02], [0.063, -0.017, 0.02], [0.073, 0.012, -0.111], [0.006, 0.019, -0.125], [-0.139, 0.048, -0.033], [0.019, -0.025, 0.044], [-0.002, 0.054, -0.006], [0.078, -0.031, -0.143], [0.075, 0.022, -0.048], [-0.042, -0.015, -0.082], [-0.029, -0.038, -0.176]],
 "forces": [[2423.0, 7378.0, 5768.0], [15973.0, -12507.0, -6818.0], [-17040.0, 14547.0, 5568.0], [296.0, -9980.0, -365.0], [1316.0, 6490.0, -8644.0], [-2466.0, 3649.0, -2812.0], [1303.0, -2631.0, -152.0], [3473.0, 2650.0, 1437.0], [1213.0, -3749.0, 2842.0], [-565.0, 1167.0, -857.0], [952.0, 4349.0, -1496.0], [-119.0, -7155.0, -4338.0], [-2842.0, -7632.0, -2460.0], [-408.0, 249.0, -1268.0], [279.0, 180.0, -1200.0], [-372.0, -181.0, 4711.0], [-370.0, 45.0, 4653.0], [186.0, -1530.0, 1623.0], [408.0, 1416.0, -83.0], [186.0, 82.0, -608.0], [-3166.0, -1754.0, 219.0], [-1581.0, 40.0, 982.0], [2131.0, 1208.0, 1838.0], [-1211.0, 3668.0, 1459.0]],
 "work": [[488.0], [36.0], [1561.0], [434.0], [662.0], [192.0], [135.0], [125.0], [247.0], [26.0], [225.0], [256.0], [415.0], [-23.0], [5.0], [276.0], [291.0], [76.0], [16.0], [-4.0], [112.0], [82.0], [129.0], [181.0]]}

Sum of the work: 5942 meV. Energy above the relaxed shape: 6077 meV

## C=C(C)[C@@H]1CC[C@@H]1CC(=O)O

{"atoms": ["C", "C", "C", "C", "C", "C", "C", "C", "C", "O", "O", "H", "H", "H", "H", "H", "H", "H", "H", "H", "H", "H", "H", "H", "H"],
 "positions": [[-0.996, -0.987, -1.83], [-0.868, -1.09, -0.275], [-0.886, -2.431, 0.324], [-0.988, 0.083, 0.465], [-1.552, 1.541, 0.204], [-0.446, 1.998, 1.151], [0.158, 0.737, 0.836], [1.405, 0.962, -0.04], [2.198, -0.373, -0.189], [2.219, -1.344, 0.621], [2.785, -0.361, -1.362], [-0.925, -1.628, -2.381], [-1.112, 0.088, -2.309], [0.14, -2.457, 0.957], [-1.571, -2.591, 0.662], [-0.628, -3.194, -0.604], [-1.452, -0.272, 1.459], [-1.306, 1.718, -0.929], [-2.617, 1.718, 0.266], [0.051, 3.066, 0.721], [-0.957, 2.347, 2.043], [0.635, 0.512, 2.001], [2.293, 1.791, 0.24], [1.109, 1.189, -1.019], [3.435, -1.112, -1.353]],
 "displacements": [[-0.028, -0.091, -0.094], [0.054, -0.053, 0.132], [-0.105, -0.047, 0.083], [0.008, -0.041, -0.069], [-0.022, 0.035, 0.1], [0.058, -0.151, 0.09], [-0.158, -0.102, -0.177], [0.001, 0.058, -0.002], [0.014, 0.0, -0.02], [-0.01, -0.085, -0.025], [-0.11, 0.05, -0.047], [-0.031, 0.129, 0.006], [-0.02, 0.021, -0.101], [0.062, -0.058, 0.047], [0.098, 0.015, -0.175], [0.032, -0.024, -0.102], [0.08, -0.084, 0.024], [-0.012, -0.013, 0.005], [-0.031, 0.016, -0.008], [0.053, 0.008, -0.01], [-0.029, 0.031, -0.007], [-0.097, 0.032, 0.049], [0.168, 0.108, 0.015], [0.097, 0.023, 0.002], [0.05, 0.13, -0.053]],
 "forces": [[-881.0, 15093.0, 15640.0], [-1803.0, -1403.0, -10554.0], [27710.0, 3846.0, -13450.0], [-5196.0, -572.0, 2814.0], [-538.0, -1147.0, -4349.0], [-2181.0, 7262.0, -2661.0], [10577.0, 2112.0, 7949.0], [2270.0, -1074.0, 1330.0], [-1766.0, -1549.0, 2937.0], [326.0, 3196.0, -2597.0], [2073.0, -1302.0, -546.0], [1371.0, -13054.0, -10414.0], [277.0, -2321.0, 1223.0], [-2688.0, -369.0, -732.0], [-23538.0, -5996.0, 12443.0], [-903.0, 1643.0, 2508.0], [297.0, 702.0, -1095.0], [-255.0, 167.0, 2003.0], [-195.0, 129.0, 560.0], [-871.0, -2887.0, 1156.0], [715.0, -936.0, 862.0], [-671.0, -780.0, -3132.0], [-2876.0, -2015.0, -106.0], [-351.0, 570.0, -1557.0], [-898.0, 688.0, -234.0]],
 "work": [[1409.0], [708.0], [2103.0], [106.0], [232.0], [731.0], [1647.0], [31.0], [42.0], [105.0], [134.0], [894.0], [89.0], [90.0], [2287.0], [162.0], [31.0], [-5.0], [-2.0], [40.0], [28.0], [57.0], [351.0], [12.0], [-28.0]]}

Sum of the work: 11254 meV. Energy above the relaxed shape: 10068 meV